**Geometry of COC(=O)c1c[nH]c(C[C@@H]2C[C@@H]2[N+](=O)[O-])n1, C9H11N3O4 (computed, isolated molecules, Å, at the energy minimum)**

27
COC(=O)c1c[nH]c(C[C@@H]2C[C@@H]2[N+](=O)[O-])n1 C9H11N3O4
O -0.18 2.02 3.03
H 0.21 -2.15 4.18
C 2.24 0.10 -4.56
H 2.95 0.91 -4.43
C -0.81 -0.33 -0.05
H 1.15 0.07 3.34
C -0.41 -1.55 3.53
H -2.09 -1.12 1.45
O 1.49 -0.12 -3.37
C -1.12 -1.33 1.02
C 0.15 -0.24 3.08
H 1.58 0.35 -5.39
C -0.05 -1.37 2.10
O 0.76 1.99 -3.56
H 2.76 -0.84 -4.76
O -1.93 0.76 2.90
H -1.47 -1.54 3.77
C 0.78 0.93 -2.97
C 0.01 0.67 -1.74
H -1.93 1.32 0.66
N -1.31 0.94 -0.04
H 0.89 -1.78 1.77
N -0.72 0.93 3.01
H -1.02 2.62 -1.36
H -1.15 -2.31 0.55
N -0.01 -0.53 -1.06
C -0.79 1.59 -1.12

Rotational constants (GHz): 1.228, 0.261, 0.240